Calculated conformers (gas phase, atoms numbered as in the SMILES, hydrogens last, machine-learned potential, ±0.1 kcal/mol)

N[C@@H]1CO[C@@H]2SCC[C@H]12:

conformer  shape              ΔE (kcal/mol)
1          H10-N1-C2-C3 37°   0.00
2          H10-N1-C2-C3 -70°  0.31
3          H10-N1-C2-C3 169°  0.58
4          H10-N1-C2-C3 -59°  1.53

CC(=O)NCCC1CCC1:

conformer  shape                                                                    ΔE (kcal/mol)
1          C1-C2-N4-C5 -175°; C2-N4-C5-C6 81°; N4-C5-C6-C7 -176°; C5-C6-C7-C8 65°   0.00
2          C1-C2-N4-C5 176°; C2-N4-C5-C6 -82°; N4-C5-C6-C7 -65°; C5-C6-C7-C8 -67°   0.10
3          C1-C2-N4-C5 -175°; C2-N4-C5-C6 81°; N4-C5-C6-C7 179°; C5-C6-C7-C8 -174°  0.12
4          C1-C2-N4-C5 -173°; C2-N4-C5-C6 79°; N4-C5-C6-C7 64°; C5-C6-C7-C8 -178°   0.19
5          C1-C2-N4-C5 -176°; C2-N4-C5-C6 79°; N4-C5-C6-C7 -173°; C5-C6-C7-C8 75°   0.62

CC/C(=C/c1ccnnn1)c1cnc(C(=O)N[C@@H]2CNCN2)cn1:

conformer  shape                                                                                                                                 ΔE (kcal/mol)
1          C1-C2-C3-C4 115°; C3-C4-C5-C6 -36°; C2-C3-C11-C12 122°; N13-C14-C15-O16 179°; C14-C15-N17-C18 -175°                                   0.00
2          C1-C2-C3-C4 2°; C3-C4-C5-C6 -159°; C2-C3-C11-C12 -123°; N13-C14-C15-O16 179°; C14-C15-N17-C18 -174°                                   1.04
3          C1-C2-C3-C4 -3°; C3-C4-C5-C6 -38°; C2-C3-C11-C12 122°; N13-C14-C15-O16 177°; C14-C15-N17-C18 170°; hydrogen bond N20-H···O16 2.16 Å   1.50
4          C1-C2-C3-C4 -115°; C3-C4-C5-C6 -159°; C2-C3-C11-C12 -126°; N13-C14-C15-O16 178°; C14-C15-N17-C18 -180°                                1.99
5          C1-C2-C3-C4 91°; C3-C4-C5-C6 36°; C2-C3-C11-C12 -126°; N13-C14-C15-O16 -178°; C14-C15-N17-C18 171°; hydrogen bond N20-H···O16 2.16 Å  2.49